Computed positions (bohr) and forces (hartree/bohr, ±0.00018), distorted molecules. Atoms in the order of the SMILES, hydrogens last

**C=C/C=C(\C(=O)[S@](C)=O)[C@@H]1CO1**

Energy above the relaxed shape: 0.0142 hartree

atom x y z Fx Fy Fz
C1 3.339 -3.846 4.768 -0.0481 -0.0028 -0.0009
C2 1.508 -2.479 3.513 0.0156 -0.0311 0.0316
C3 2.254 -0.427 1.914 0.0232 -0.0190 0.0099
C4 0.742 1.040 0.600 -0.0297 0.0373 -0.0351
C5 -2.039 0.812 0.692 -0.0109 -0.0169 0.0324
O6 -3.234 0.099 2.558 0.0111 0.0115 -0.0286
S7 -3.841 1.802 -2.139 0.0068 0.0095 -0.0142
C8 -6.128 -0.660 -1.981 -0.0180 0.0027 -0.0245
O9 -2.311 1.416 -4.488 -0.0063 -0.0002 0.0126
C10 1.776 3.035 -1.132 0.0220 -0.0102 -0.0233
C11 3.425 2.368 -3.381 -0.0092 -0.0305 0.0534
O12 4.446 3.347 -0.999 -0.0049 0.0004 -0.0121
H13 5.287 -3.414 4.557 0.0135 0.0025 -0.0010
H14 2.769 -5.419 6.055 0.0083 0.0165 -0.0142
H15 -0.503 -2.952 3.847 0.0173 0.0063 -0.0057
H16 4.272 -0.110 1.620 -0.0040 -0.0013 0.0041
H17 -5.141 -2.435 -2.224 -0.0008 -0.0039 -0.0010
H18 -7.060 -0.558 -0.162 -0.0031 -0.0004 0.0006
H19 -7.492 -0.318 -3.637 0.0213 -0.0048 0.0279
H20 0.734 4.787 -1.370 -0.0014 -0.0012 0.0056
H21 3.520 3.643 -4.913 0.0014 0.0082 -0.0148
H22 3.808 0.291 -3.624 -0.0040 0.0271 -0.0027

**C=C/C=C(\C(=O)C=C)N(C)C**

Energy above the relaxed shape: 0.0200 hartree

atom x y z Fx Fy Fz
C1 -3.621 -3.870 -4.939 0.0791 -0.0307 -0.0282
C2 -3.062 -2.292 -3.101 0.0040 0.0213 0.0256
C3 -0.501 -1.649 -2.233 -0.0182 -0.0458 -0.0521
C4 0.054 -0.093 -0.406 0.0288 0.0415 0.0515
C5 -1.876 1.300 1.176 -0.0378 0.0117 -0.0557
O6 -3.727 2.341 0.113 0.0350 -0.0179 0.0228
C7 -1.567 1.272 3.880 -0.0358 0.0279 0.0403
C8 -3.281 2.575 5.367 0.0360 -0.0236 -0.0342
N9 2.552 0.287 0.535 -0.0102 -0.0209 -0.0010
C10 3.360 2.875 0.781 -0.0158 0.0195 0.0112
C11 4.499 -1.297 -0.568 -0.0059 -0.0069 -0.0068
H12 -1.959 -4.913 -5.986 -0.0364 0.0212 0.0198
H13 -5.426 -4.258 -5.544 -0.0378 -0.0073 -0.0105
H14 -4.588 -1.345 -2.138 -0.0023 0.0023 0.0010
H15 0.990 -2.694 -3.247 -0.0062 0.0087 0.0074
H16 -0.024 0.224 4.661 0.0043 -0.0033 0.0040
H17 -3.094 2.566 7.354 0.0009 -0.0007 0.0175
H18 -4.758 3.673 4.519 -0.0041 0.0009 -0.0040
H19 1.866 4.079 1.735 0.0166 -0.0153 -0.0127
H20 5.055 2.994 1.957 -0.0016 -0.0019 -0.0031
H21 3.740 3.658 -1.085 0.0027 0.0069 -0.0017
H22 4.827 -0.907 -2.594 0.0021 0.0037 0.0051
H23 3.996 -3.307 -0.475 -0.0019 0.0063 0.0041
H24 6.224 -1.037 0.496 0.0048 0.0024 -0.0002

**O=C[C@H]1C=CCC[C@H]1c1ccncc1**

Energy above the relaxed shape: 0.0193 hartree

atom x y z Fx Fy Fz
O1 -2.588 4.072 -4.223 0.0094 -0.0012 0.0035
C2 -0.638 3.746 -3.065 -0.0379 0.0029 0.0141
C3 -0.499 3.383 -0.196 -0.0033 0.0335 -0.0200
C4 -2.976 2.943 1.013 -0.0414 0.0192 -0.0140
C5 -3.351 1.378 2.944 -0.0274 0.0048 0.0050
C6 -1.371 -0.145 4.097 0.0437 -0.0056 -0.0177
C7 1.292 0.896 3.329 -0.0130 0.0014 -0.0008
C8 1.401 1.453 0.407 0.0444 -0.0231 0.0403
C9 1.271 -1.005 -0.933 0.0167 -0.0339 -0.0227
C10 3.475 -2.605 -1.206 -0.0237 0.0410 0.0226
C11 3.294 -4.863 -2.419 0.0157 -0.0057 -0.0076
N12 1.168 -5.651 -3.531 0.0216 -0.0275 -0.0039
C13 -0.809 -4.228 -3.319 -0.0529 -0.0149 -0.0191
C14 -0.886 -1.954 -2.061 -0.0125 0.0298 0.0082
H15 1.137 3.747 -4.012 0.0233 -0.0001 -0.0117
H16 0.249 5.271 0.456 -0.0049 -0.0138 -0.0032
H17 -4.647 3.998 0.155 0.0258 -0.0149 0.0139
H18 -5.238 1.146 3.783 0.0062 0.0041 -0.0092
H19 -1.447 -0.136 6.106 -0.0052 -0.0015 0.0177
H20 -1.503 -2.126 3.459 -0.0014 0.0050 0.0034
H21 1.671 2.686 4.344 -0.0027 -0.0082 -0.0040
H22 2.720 -0.483 3.889 0.0016 0.0026 -0.0033
H23 3.342 2.141 0.074 -0.0073 0.0037 -0.0012
H24 5.201 -1.925 -0.355 0.0049 -0.0041 -0.0013
H25 4.997 -6.026 -2.611 -0.0100 0.0011 -0.0006
H26 -2.600 -5.019 -4.223 0.0253 0.0150 0.0122
H27 -2.613 -0.812 -2.028 0.0051 -0.0096 -0.0006

**CC(=O)Oc1ccc(S(C)(=O)=O)cc1**

Energy above the relaxed shape: 0.0130 hartree

atom x y z Fx Fy Fz
C1 -6.931 3.481 4.334 -0.0301 -0.0049 0.0247
C2 -5.213 1.677 3.090 0.0122 0.0238 0.0009
O3 -5.304 -0.553 3.083 -0.0035 -0.0240 -0.0017
O4 -3.309 3.059 2.026 0.0140 0.0020 -0.0051
C5 -1.412 1.791 0.746 -0.0101 -0.0216 -0.0284
C6 1.077 2.252 1.352 0.0195 -0.0012 0.0037
C7 3.146 1.134 0.054 -0.0848 -0.0148 -0.0213
C8 2.452 -0.496 -1.953 0.0134 0.0102 0.0127
S9 4.932 -1.974 -3.651 -0.0487 -0.0205 -0.0228
C10 5.308 -4.857 -1.999 -0.0011 0.0218 0.0071
O11 3.911 -2.540 -6.145 0.0159 0.0042 0.0219
O12 7.153 -0.545 -3.305 0.0267 0.0164 0.0005
C13 -0.056 -0.966 -2.633 -0.0049 0.0099 0.0114
C14 -2.037 0.180 -1.293 0.0366 0.0050 0.0071
H15 -8.515 2.430 5.159 0.0031 0.0011 -0.0059
H16 -7.698 4.915 3.096 0.0045 0.0021 -0.0045
H17 -6.039 4.385 5.956 0.0062 0.0020 -0.0057
H18 1.352 3.506 2.913 0.0068 0.0060 0.0058
H19 5.006 1.521 0.434 0.0402 0.0090 0.0111
H20 6.820 -5.793 -2.911 0.0140 -0.0136 -0.0105
H21 3.567 -5.870 -2.072 -0.0093 -0.0086 -0.0003
H22 5.857 -4.371 -0.085 -0.0015 -0.0015 0.0025
H23 -0.446 -2.161 -4.235 0.0000 -0.0013 -0.0012
H24 -3.914 -0.151 -1.864 -0.0192 -0.0018 -0.0020

**OB(O)/C=C/CCc1ccccc1**

Energy above the relaxed shape: 0.0287 hartree

atom x y z Fx Fy Fz
O1 6.240 3.167 -2.029 0.0310 0.0209 -0.0371
B2 5.910 0.798 -1.297 -0.0417 -0.0260 0.0559
O3 7.311 -1.111 -2.261 0.0057 -0.0070 -0.0066
C4 3.766 0.329 0.968 0.0674 -0.0453 -0.0647
C5 2.382 2.177 1.733 -0.0395 0.0287 0.0399
C6 0.317 1.796 3.677 -0.0140 0.0667 -0.0542
C7 -2.356 2.326 2.423 0.0334 -0.0311 -0.0012
C8 -2.925 0.284 0.523 -0.0200 -0.0186 0.0625
C9 -2.606 0.617 -1.958 0.0034 -0.0099 -0.0576
C10 -3.082 -1.299 -3.783 0.0024 0.0034 0.0248
C11 -3.889 -3.666 -2.949 -0.0042 0.0205 0.0034
C12 -4.301 -3.997 -0.371 -0.0030 -0.0132 0.0265
C13 -3.827 -2.078 1.410 0.0051 -0.0070 -0.0444
H14 7.574 3.138 -3.346 -0.0185 0.0078 0.0171
H15 6.888 -2.719 -1.543 0.0006 0.0018 -0.0011
H16 3.483 -1.645 1.550 -0.0037 0.0101 0.0048
H17 2.691 4.095 1.054 -0.0012 -0.0029 -0.0005
H18 0.353 0.042 4.454 0.0014 -0.0542 0.0203
H19 0.523 3.174 5.128 0.0033 0.0115 0.0157
H20 -3.633 2.336 3.960 -0.0211 -0.0001 0.0116
H21 -2.407 4.089 1.474 0.0034 0.0212 -0.0047
H22 -1.937 2.396 -2.627 0.0034 0.0109 -0.0044
H23 -2.776 -0.848 -5.732 -0.0003 -0.0023 -0.0070
H24 -4.426 -5.142 -4.212 0.0024 -0.0066 -0.0087
H25 -4.998 -5.861 0.336 0.0064 0.0188 -0.0081
H26 -4.130 -2.502 3.339 -0.0021 0.0023 0.0177

**C=COC(=O)CC#N**

Energy above the relaxed shape: 0.1487 hartree

atom x y z Fx Fy Fz
C1 4.848 -1.136 -2.203 0.0831 -0.0268 0.0233
C2 2.754 0.075 -2.072 0.0036 -0.1021 0.1496
O3 1.004 -0.430 0.188 0.0656 0.0148 -0.0649
C4 -1.113 0.822 -0.156 -0.0309 -0.1101 0.1476
O5 -1.909 2.097 -1.661 -0.0300 0.0840 -0.1009
C6 -2.681 -0.291 2.291 -0.0710 0.0567 -0.0486
C7 -5.670 0.644 2.354 0.5185 -0.2381 -0.0117
N8 -7.342 1.589 2.422 -0.4411 0.2364 0.0160
H9 6.125 -0.477 -3.778 -0.0136 -0.0179 0.0190
H10 5.706 -2.378 -0.508 -0.0255 0.0295 -0.0479
H11 1.995 1.196 -3.182 -0.0680 0.1062 -0.1066
H12 -2.950 -2.222 2.150 0.0101 -0.0398 -0.0047
H13 -1.535 0.232 3.823 -0.0007 0.0072 0.0297

**CC(=O)CC=C=CB(O)O**

Energy above the relaxed shape: 0.2159 hartree

atom x y z Fx Fy Fz
C1 3.488 -0.448 5.067 0.0057 0.0615 0.0493
C2 2.305 -0.122 2.715 -0.0433 0.0134 -0.1651
O3 2.613 1.191 0.596 0.0212 -0.0280 0.1184
C4 0.250 -1.926 2.359 0.0288 -0.1261 -0.0851
C5 -0.194 -2.715 -0.712 -0.1408 0.2078 0.0450
C6 -2.081 -1.165 -2.163 0.1191 -0.1318 0.1053
C7 -3.541 0.197 -3.458 0.2003 0.0452 -0.0317
B8 -2.035 2.562 -4.443 0.0326 -0.0336 0.0450
O9 0.324 3.177 -3.706 0.0053 0.0114 -0.0061
O10 -3.182 4.153 -5.880 0.0453 0.0812 -0.0153
H11 4.707 -2.224 5.027 -0.0197 0.0289 0.0143
H12 1.674 -0.160 6.378 0.0439 -0.0279 -0.0143
H13 4.311 1.485 5.289 0.0231 -0.0234 0.0130
H14 -1.492 -1.620 2.935 -0.0829 0.0426 0.0312
H15 0.288 -4.006 3.362 0.0211 0.0477 -0.0183
H16 0.461 -4.220 -1.399 0.0543 -0.1186 -0.0556
H17 -5.225 0.178 -3.319 -0.2248 -0.0098 0.0101
H18 1.164 2.520 -2.237 -0.0067 -0.0110 -0.0012
H19 -4.582 3.550 -6.561 -0.0823 -0.0296 -0.0391

**C=C/C=C(/C(=O)C(C)C)c1ccc([N+](=O)[O-])cc1**

Energy above the relaxed shape: 0.0107 hartree

atom x y z Fx Fy Fz
C1 -0.347 5.833 -4.650 -0.0002 -0.0001 0.0006
C2 -0.627 4.247 -2.695 0.0000 0.0000 0.0003
C3 0.483 1.741 -2.693 -0.0001 0.0008 0.0001
C4 0.239 -0.014 -0.853 0.0006 -0.0007 0.0010
C5 1.626 -2.478 -0.970 -0.0002 -0.0006 0.0006
O6 1.369 -4.002 0.734 0.0001 0.0005 -0.0008
C7 3.414 -3.026 -3.153 -0.0001 -0.0003 0.0002
C8 3.774 -5.861 -3.470 0.0001 0.0003 -0.0007
C9 5.944 -1.720 -2.631 0.0002 -0.0002 0.0002
C10 -1.403 0.382 1.381 -0.0029 0.0008 0.0053
C11 -0.425 0.197 3.827 -0.0052 0.0018 0.0334
C12 -1.902 0.573 6.064 -0.0488 0.0083 -0.1288
C13 -4.492 1.131 5.523 0.0270 -0.0055 0.0212
N14 -6.130 1.537 7.725 -0.0046 0.0009 -0.0023
O15 -5.178 1.345 9.819 0.0001 0.0001 0.0008
O16 -8.350 2.047 7.329 -0.0003 0.0001 0.0009
C17 -5.534 1.300 3.129 0.0047 -0.0009 0.0012
C18 -3.968 0.917 1.059 0.0005 -0.0001 0.0004
H19 -1.154 7.707 -4.622 0.0000 -0.0001 -0.0001
H20 0.699 5.277 -6.316 0.0002 0.0001 -0.0004
H21 -1.677 4.837 -1.043 0.0000 0.0001 -0.0002
H22 1.657 1.313 -4.312 0.0001 -0.0003 -0.0002
H23 2.613 -2.259 -4.890 -0.0001 0.0000 -0.0002
H24 4.581 -6.678 -1.766 0.0002 -0.0002 0.0003
H25 5.045 -6.228 -5.049 -0.0002 0.0000 0.0004
H26 1.986 -6.809 -3.835 0.0000 0.0001 0.0001
H27 5.738 0.315 -2.405 0.0000 0.0001 0.0000
H28 7.253 -2.073 -4.179 0.0001 0.0000 -0.0001
H29 6.776 -2.480 -0.906 -0.0001 0.0002 -0.0001
H30 1.545 -0.260 4.094 0.0016 -0.0003 -0.0026
H31 -1.239 0.457 7.814 0.0270 -0.0047 0.0692
H32 -7.519 1.713 2.914 0.0006 -0.0002 0.0010
H33 -4.743 1.015 -0.827 -0.0003 0.0000 -0.0005